Distorted molecules: calculated positions (Å) and forces (meV/Å, ±9); atoms in the order of the SMILES, hydrogens last

## CC[C@H]1CC[C@@H](C=O)CC1

Energy above the relaxed shape: 6661 meV

C1: at (2.158, -1.507, 1.752); force (5465, -4748, -6198)
C2: at (2.006, -0.603, 0.520); force (-1312, -1659, 3521)
C3: at (0.680, -0.676, -0.155); force (-1456, 2161, 3152)
C4: at (-0.582, -0.185, 0.912); force (11343, 2733, 307)
C5: at (-1.852, -0.317, 0.544); force (-6863, 5584, -6585)
C6: at (-1.796, 0.765, -0.870); force (-6174, 1005, 2768)
C7: at (-1.850, 2.300, -0.506); force (3016, -4425, 248)
O8: at (-1.693, 2.710, 0.597); force (-1063, 1227, 1537)
C9: at (-0.770, 0.353, -1.766); force (1950, 819, -5107)
C10: at (0.664, 0.272, -1.285); force (-433, 2039, 1310)
H11: at (1.826, -2.560, 1.350); force (930, 1436, 1117)
H12: at (1.627, -1.344, 2.500); force (-5228, 1982, 6295)
H13: at (3.238, -1.602, 2.248); force (-1918, 234, -1681)
H14: at (2.808, -0.839, -0.040); force (2316, -1056, -2794)
H15: at (2.306, 0.281, 0.929); force (-70, 3379, 488)
H16: at (0.500, -1.673, -0.401); force (-497, -1689, -864)
H17: at (0.143, 0.955, 1.295); force (-3180, -2861, -908)
H18: at (-0.573, -0.798, 1.689); force (1770, -2517, 4184)
H19: at (-2.096, -1.101, -0.167); force (-424, -1007, 1268)
H20: at (-2.628, 0.228, 1.177); force (784, -1579, -655)
H21: at (-2.847, 0.729, -1.430); force (1831, -513, 850)
H22: at (-1.517, 2.788, -1.362); force (-286, 2203, -2015)
H23: at (-1.072, -0.560, -2.289); force (177, -334, 439)
H24: at (-0.763, 1.049, -2.685); force (-111, -462, 1126)
H25: at (1.014, 1.331, -0.897); force (-693, -1914, -645)
H26: at (1.413, -0.045, -1.973); force (128, -37, -1157)

## C=C(C)c1cc(C=O)[nH]n1

Energy above the relaxed shape: 526 meV

C1: at (-1.174, -0.757, -2.125); force (-6477, -257, -3615)
C2: at (-0.101, -0.716, -1.525); force (9184, 330, 5088)
C3: at (1.254, -1.288, -2.043); force (-1235, 173, -213)
C4: at (0.094, -0.090, -0.149); force (-960, -209, -911)
C5: at (-0.908, 0.529, 0.632); force (99, -6, 53)
C6: at (-0.261, 0.931, 1.782); force (-34, 50, 85)
C7: at (-0.731, 1.619, 2.978); force (36, -16, 2)
O8: at (-0.002, 1.886, 3.911); force (-8, 2, -13)
N9: at (1.031, 0.554, 1.645); force (-46, 7, -26)
N10: at (1.272, -0.063, 0.489); force (-43, -158, -325)
H11: at (-1.246, -1.220, -3.099); force (-134, 13, -56)
H12: at (-2.079, -0.340, -1.707); force (-122, -10, -81)
H13: at (2.018, -0.517, -2.141); force (-198, 89, 56)
H14: at (1.662, -2.050, -1.380); force (-206, 71, 69)
H15: at (1.063, -1.729, -3.018); force (167, -74, -85)
H16: at (-1.948, 0.665, 0.399); force (-16, 5, -5)
H17: at (-1.799, 1.883, 2.986); force (-8, 5, 3)
H18: at (1.766, 0.702, 2.315); force (1, -12, -26)

## CCCC(=O)N(C)Cc1ccc(F)cc1

Energy above the relaxed shape: 2058 meV

C1: at (0.904, 4.090, 1.302); force (72, -954, 2705)
C2: at (1.703, 2.799, 1.616); force (-1237, 1433, 998)
C3: at (0.772, 1.599, 1.814); force (1159, 364, -2825)
C4: at (0.202, 1.178, 0.434); force (1042, 1253, -1419)
O5: at (0.648, 1.683, -0.638); force (-789, -1053, 2097)
N6: at (-0.816, 0.301, 0.416); force (-1030, -783, 20)
C7: at (-1.317, -0.453, 1.596); force (5582, 2351, -606)
C8: at (-1.409, -0.077, -0.888); force (112, -3332, 1550)
C9: at (-0.767, -1.492, -1.369); force (1432, 8821, 1085)
C10: at (-1.465, -2.546, -1.413); force (-3719, -8449, -381)
C11: at (-0.949, -3.835, -1.842); force (4213, 4812, -103)
C12: at (0.453, -3.785, -2.246); force (-4130, -1156, 567)
F13: at (0.959, -4.949, -2.701); force (500, 580, 108)
C14: at (1.123, -2.595, -2.246); force (3120, 399, -761)
C15: at (0.530, -1.421, -1.764); force (2116, -1312, -1450)
H16: at (0.164, 4.319, 2.080); force (86, -369, 125)
H17: at (0.368, 3.996, 0.439); force (-1169, -201, -2500)
H18: at (1.496, 4.958, 1.290); force (1108, 969, -351)
H19: at (2.387, 2.663, 0.792); force (361, -420, 138)
H20: at (2.191, 3.004, 2.585); force (313, -361, -558)
H21: at (-0.025, 1.783, 2.458); force (-1260, 605, 1212)
H22: at (1.342, 0.800, 2.214); force (480, -1010, 378)
H23: at (-2.262, -0.250, 1.741); force (-4780, 1261, 1044)
H24: at (-1.200, -1.441, 1.427); force (312, -3322, -787)
H25: at (-0.658, -0.241, 2.459); force (-753, 133, -376)
H26: at (-2.498, -0.301, -0.748); force (814, 637, -96)
H27: at (-1.197, 0.710, -1.552); force (79, 769, -984)
H28: at (-2.488, -2.596, -1.069); force (-204, 350, -12)
H29: at (-1.449, -4.713, -1.796); force (-1583, -2390, 14)
H30: at (2.211, -2.599, -2.652); force (-2028, 111, 805)
H31: at (1.107, -0.517, -1.856); force (-219, 264, 364)